# Geometry, computed (gas phase, Å, at the energy minimum)

39
C13H16N3O6P
H -1.74 -2.85 -2.12
H 1.29 0.89 3.37
H -0.19 -4.10 3.06
C -2.95 0.86 0.23
H -3.73 0.66 0.97
C 1.31 0.87 -2.20
O 2.34 4.19 -0.20
H -2.18 1.47 0.69
C 2.54 1.52 -1.61
C 1.31 0.89 2.29
C 1.37 -0.40 1.68
H 2.00 -3.55 1.27
N -2.47 -0.95 -1.39
C 1.41 -1.54 1.26
O -3.46 1.56 -0.88
N 1.25 2.03 1.73
C 0.09 1.59 -1.66
H 2.67 2.54 -1.99
N 1.26 3.65 0.01
C -1.31 -2.32 -0.04
C -0.80 -3.43 2.46
P -0.34 -3.65 0.70
H -1.84 -3.73 2.58
H -0.67 -2.41 2.79
C 1.36 -2.88 0.71
O 0.18 4.20 0.03
H 3.45 0.96 -1.80
H 1.71 -2.88 -0.33
O 2.44 1.57 -0.18
C -1.81 -2.17 -1.29
H 1.27 -0.18 -1.91
O -1.68 -1.19 0.67
H 1.34 0.93 -3.28
H 0.05 2.62 -2.00
H -3.67 0.91 -1.56
C 1.28 2.09 0.30
H -0.84 1.10 -1.93
O 0.13 1.57 -0.22
C -2.36 -0.44 -0.21
SMILES: C[P@](CC#C/C=N\C1([N+](=O)[O-])OCCCO1)c1cnc(CO)o1

48
C15H24N5O2PS
H 3.88 -0.63 1.47
S -0.63 1.80 1.07
O -1.94 1.99 0.52
H 2.83 -1.66 -1.78
C 1.54 0.02 -1.90
H 2.66 2.21 -0.55
C -2.83 -2.11 -1.81
H -3.30 -1.84 -2.73
C -0.65 0.20 1.67
N -1.32 -2.71 -0.44
C 0.31 0.75 -1.33
H 1.95 3.03 0.82
C 2.62 1.06 1.28
H 1.15 -2.03 -1.44
H 2.39 0.71 -1.92
H 0.34 1.67 -3.29
N -1.52 -2.43 -1.70
C 3.24 -0.21 0.69
H -3.44 -0.55 1.90
C 0.58 1.86 -0.27
H 1.07 3.52 -1.54
H -0.36 -2.95 2.12
H -1.23 0.95 -2.91
H -4.82 -1.67 1.79
N -2.49 -2.53 0.17
C -0.39 1.51 -2.49
O -0.18 2.66 2.13
H -1.16 -2.37 3.58
H 1.32 -0.20 -2.94
N -0.83 2.81 -2.01
H 1.31 -1.16 0.79
H -1.71 2.71 -1.53
H -0.17 3.96 -0.37
C -3.85 -1.50 2.25
H 2.63 -2.27 0.51
C -0.84 -0.92 2.09
C 2.24 -1.28 0.24
C 1.99 2.07 0.31
N -3.47 -2.17 -0.65
H 3.91 0.06 -0.13
C -1.13 -2.28 2.49
C 0.17 3.17 -1.03
P -2.77 -2.91 1.88
C 1.94 -1.30 -1.25
H 1.90 0.79 2.05
H -3.98 -1.46 3.34
H -0.37 0.00 -0.92
H 3.41 1.61 1.79
SMILES: C[P@](CC#CS(=O)(=O)[C@@]12CCCCCC[C@@H]1CNC2)n1ncnn1

27
C10H8F2N5PS
F -0.84 0.03 5.73
H -1.62 -2.65 -2.12
N 1.24 0.50 1.45
H 2.40 1.72 2.63
C -0.23 -0.90 0.24
N -0.82 -0.18 2.42
C -0.66 -2.13 -2.07
C 1.47 1.17 2.57
C 0.08 -0.16 1.42
H -2.32 -0.05 4.40
C -0.46 0.54 3.48
C 0.91 -0.05 -2.95
H -2.84 -0.10 -3.02
C -1.44 0.54 4.63
N 0.96 1.25 -2.75
H 0.13 -2.85 -2.28
C -0.45 -1.51 -0.78
S 2.50 1.63 -2.30
F -1.81 1.81 4.91
H -1.68 0.63 -1.88
N 2.05 -0.80 -2.79
H 4.01 -0.32 -2.20
C -1.85 0.33 -2.91
N 0.66 1.24 3.63
H -1.77 1.21 -3.55
P -0.62 -0.90 -3.48
C 3.01 0.01 -2.41
SMILES: C[P@](CC#Cc1ncnc(C(F)F)n1)c1ncsn1

24
C8H6BrFN5O2P
N -0.96 2.46 2.65
H 1.46 -0.73 -2.92
H -2.05 -0.04 -1.33
O -1.37 -1.15 1.44
C 0.28 0.84 2.14
O 0.02 0.70 3.41
P 0.35 0.61 -1.19
C 0.44 -0.39 -2.76
F 1.45 -1.14 2.33
C -0.70 -1.47 0.49
C 2.47 0.55 1.15
H -1.68 1.56 -1.99
N 3.47 1.10 0.95
N -0.83 1.81 3.70
Br 1.86 -2.08 -0.46
H -0.99 -2.27 -0.20
N -0.26 1.89 1.60
C -0.48 -1.51 -2.83
H -1.76 1.34 -0.24
C 0.59 -0.74 0.15
C -1.47 0.86 -1.17
C 1.20 -0.13 1.44
H 0.20 0.32 -3.55
N -1.25 -2.38 -2.82
SMILES: C[P@](CC#N)[C@](Br)(C=O)[C@@](F)(C#N)c1nnno1

24
C8H6BrFN5O2P
C 0.14 0.52 -0.69
Br 0.96 2.29 -0.88
N -2.16 1.90 -2.96
H 0.22 0.23 -2.91
C 0.60 -0.20 -1.98
C 2.48 -0.37 0.68
H 2.80 0.64 0.42
O 1.36 -1.13 -1.95
C -1.83 1.40 -1.98
O -2.76 -0.93 0.44
H -0.67 0.85 2.41
H 0.90 0.35 3.05
H 0.80 1.73 1.94
P 0.63 -0.46 0.83
N -3.20 -2.28 0.14
H 2.80 -1.06 -0.10
F -1.79 1.50 0.32
C -2.08 -0.61 -0.63
C 3.08 -0.74 1.95
C -1.39 0.73 -0.73
C 0.39 0.75 2.18
N -2.03 -1.53 -1.54
N -2.76 -2.56 -0.98
N 3.50 -1.03 2.99
SMILES: C[P@](CC#N)[C@@](Br)(C=O)[C@@](F)(C#N)c1nnno1